Vibrations (computed, gas phase, harmonic)

COC(=O)c1nnc(C(C)C)c(S(C)(=O)=O)n1, C9H13N3O4S:

Frequencies (harmonic, cm-1): 6, 21, 41, 58, 97, 98, 132, 139, 159, 202, 207, 216, 233, 247, 255, 262, 264, 311, 339, 344, 387, 390, 469, 489, 509, 541, 571, 618, 654, 694, 776, 786, 818, 847, 890, 919, 941, 975, 980, 983, 1019, 1081, 1092, 1135, 1141, 1181, 1186, 1202, 1208, 1242, 1299, 1327, 1338, 1357, 1375, 1401, 1417, 1424, 1430, 1449, 1454, 1485, 1496, 1498, 1498, 1506, 1510, 1521, 1545, 1572, 1800, 3040, 3045, 3069, 3069, 3097, 3122, 3126, 3126, 3138, 3152, 3175, 3189, 3198
Zero-point energy: 6.237 eV
Entropy at 298.15 K (vibrations below 60 cm^-1 counted as 60): 569.7 J/(mol K)
Rotational constants (GHz): 0.657, 0.290, 0.220

COC(=O)c1nnc(C)cc1OC, C8H10N2O3:

Frequencies (harmonic, cm-1): 32, 46, 76, 103, 107, 155, 177, 187, 199, 253, 263, 322, 335, 367, 432, 464, 532, 567, 634, 648, 750, 755, 813, 836, 874, 972, 1001, 1020, 1064, 1082, 1119, 1161, 1182, 1185, 1204, 1225, 1226, 1312, 1339, 1397, 1428, 1460, 1480, 1487, 1496, 1497, 1500, 1507, 1508, 1514, 1592, 1633, 1793, 3032, 3047, 3067, 3106, 3113, 3149, 3160, 3173, 3185, 3214
Zero-point energy: 4.870 eV
Entropy at 298.15 K (vibrations below 60 cm^-1 counted as 60): 478.2 J/(mol K)
Rotational constants (GHz): 1.243, 0.580, 0.418

COC(=O)c1nnc(N(C)C)c(Br)c1[C@H](O)NO, C9H13BrN4O4:

Frequencies (harmonic, cm-1): 36, 42, 52, 85, 87, 101, 118, 128, 157, 169, 187, 193, 208, 221, 250, 256, 271, 283, 322, 333, 338, 355, 379, 419, 451, 501, 507, 575, 607, 614, 675, 686, 725, 775, 788, 820, 848, 903, 944, 1005, 1010, 1062, 1083, 1117, 1122, 1130, 1151, 1174, 1184, 1190, 1215, 1226, 1247, 1304, 1317, 1336, 1346, 1409, 1413, 1438, 1450, 1460, 1482, 1488, 1493, 1497, 1498, 1501, 1505, 1508, 1534, 1542, 1597, 1757, 3001, 3020, 3070, 3099, 3102, 3103, 3155, 3157, 3171, 3189, 3486, 3638, 3826
Zero-point energy: 6.460 eV
Entropy at 298.15 K (vibrations below 60 cm^-1 counted as 60): 589.6 J/(mol K)
Rotational constants (GHz): 0.507, 0.249, 0.191

COC(=O)c1nnc(Oc2cnsc2)[nH]1, C7H6N4O3S:

Frequencies (harmonic, cm-1): 27, 41, 73, 76, 109, 150, 156, 197, 247, 281, 310, 341, 365, 449, 500, 516, 564, 626, 644, 662, 717, 722, 785, 797, 813, 818, 829, 882, 889, 983, 999, 1040, 1050, 1102, 1137, 1178, 1185, 1226, 1246, 1326, 1401, 1428, 1454, 1478, 1499, 1506, 1522, 1551, 1580, 1610, 1772, 3071, 3156, 3192, 3213, 3281, 3656
Zero-point energy: 3.870 eV
Entropy at 298.15 K (vibrations below 60 cm^-1 counted as 60): 484.2 J/(mol K)
Rotational constants (GHz): 2.574, 0.197, 0.184